**Computed bonds broken and formed (gas phase, 298.15 K, bond dissociation enthalpies in kJ/mol, from a machine-learned potential, ±2 kJ/mol)**

CSC1CCCCCC1 + methane, C -> CSC1CCCCCC1C + hydrogen, [H][H]: ΔH 46.7 kJ/mol
  broken: C-H in CSC1CCCCCC1 400.3, C-H in methane, C 438.0
  formed: C-C in CSC1CCCCCC1C 356.2, H-H in hydrogen, [H][H] 435.4

CCCC#CCCC + ammonia, N -> ethylamine, CCN + CC#CCCC: ΔH 38.4 kJ/mol
  broken: C-C in CCCC#CCCC 325.2, N-H in ammonia, N 448.6
  formed: C-N in ethylamine, CCN 356.1, C-H in CC#CCCC 379.3